Calculated electron affinities of radicals (isolated molecules, 298.15 K, ±0.5 kcal/mol):

radical: anion, electron affinity (kcal/mol)
- [CH2]C(=O)C=CC(OC=C)c1ccncc1: C=COC(C=CC([CH2-])=O)c1ccncc1, 52.6
- C=COC([CH]C(=O)O)C=CC(C)C: C=COC(C=CC(C)C)[CH-]C(=O)O, 54.1
- [CH2]C(=O)C=CC(OC=C)S(C)=O: C=COC(C=CC([CH2-])=O)S(C)=O, 55.8
- C=CO[C](C=CC(C)=O)S(C)=O: C=CO[C-](C=CC(C)=O)S(C)=O, 58.5
- C=COC(C=CC(C)=O)C[O]: C=COC(C=CC(C)=O)C[O-], 60.2
- [CH2]C(=O)C=CC(CO)OC=C: C=COC(C=CC([CH2-])=O)CO, 60.7
- C=COC(C=CC(C)C)B([O])O: C=COC(C=CC(C)C)B([O-])O, 75.9
- C=COC(C=CC(C)C)CC([O])=O: C=COC(C=CC(C)C)CC(=O)[O-], 85.2